Calculated electron affinities of radicals (isolated molecules, 298.15 K, machine-learned potential, ±0.6 kcal/mol)

radical                        anion                           electron affinity (kcal/mol)
COC(=O)[CH]OC(=O)c1cccc(Br)c1  COC(=O)[CH-]OC(=O)c1cccc(Br)c1  47.6